## Computed conformers (gas phase, atoms numbered as in the SMILES, hydrogens last, from a machine-learned potential, ±0.4 kJ/mol)

### C=C[C@H](Cl)OC/C=C\OC(F)(F)F

{"conformer": "1", "shape": "C1-C2-C3-Cl4 -111°; C2-C3-O5-C6 -171°; C3-O5-C6-C7 70°; O5-C6-C7-C8 -115°; C7-C8-O9-C10 160°", "delta_e_kj_per_mol": 0.00}
{"conformer": "2", "shape": "C1-C2-C3-Cl4 -111°; C2-C3-O5-C6 -171°; C3-O5-C6-C7 70°; O5-C6-C7-C8 -116°; C7-C8-O9-C10 173°", "delta_e_kj_per_mol": 0.15}
{"conformer": "3", "shape": "C1-C2-C3-Cl4 125°; C2-C3-O5-C6 -168°; C3-O5-C6-C7 71°; O5-C6-C7-C8 -117°; C7-C8-O9-C10 174°", "delta_e_kj_per_mol": 0.33}
{"conformer": "4", "shape": "C1-C2-C3-Cl4 -10°; C2-C3-O5-C6 -167°; C3-O5-C6-C7 176°; O5-C6-C7-C8 -128°; C7-C8-O9-C10 172°", "delta_e_kj_per_mol": 5.82}
{"conformer": "5", "shape": "C1-C2-C3-Cl4 -7°; C2-C3-O5-C6 60°; C3-O5-C6-C7 -172°; O5-C6-C7-C8 -126°; C7-C8-O9-C10 171°", "delta_e_kj_per_mol": 9.22}

### O=C(C[N+](=O)[O-])[C@H](O)[C@@H]1CO1

{"conformer": "1", "shape": "O1-C2-C3-N4 2°; C2-C3-N4-O5 87°; O1-C2-C7-O8 177°; C2-C7-O8-H15 -95°; C2-C7-C9-C10 164°; hydrogen bond O8-H···O11 2.04 Å", "delta_e_kj_per_mol": 0.00}
{"conformer": "2", "shape": "O1-C2-C3-N4 -119°; C2-C3-N4-O5 -162°; O1-C2-C7-O8 179°; C2-C7-O8-H15 -97°; C2-C7-C9-C10 170°; hydrogen bond O8-H···O11 2.05 Å", "delta_e_kj_per_mol": 0.00}
{"conformer": "3", "shape": "O1-C2-C3-N4 90°; C2-C3-N4-O5 -144°; O1-C2-C7-O8 -155°; C2-C7-O8-H15 48°; C2-C7-C9-C10 132°; hydrogen bond O8-H···O6 2.00 Å", "delta_e_kj_per_mol": 1.48}
{"conformer": "4", "shape": "O1-C2-C3-N4 -129°; C2-C3-N4-O5 95°; O1-C2-C7-O8 1°; C2-C7-O8-H15 -3°; C2-C7-C9-C10 121°; hydrogen bond O8-H···O1 1.99 Å", "delta_e_kj_per_mol": 2.00}

### CC(=O)c1cn[nH]c1

{"conformer": "1", "shape": "C1-C2-C4-C5 0°", "delta_e_kj_per_mol": 0.00}
{"conformer": "2", "shape": "C1-C2-C4-C5 -180°", "delta_e_kj_per_mol": 2.46}

### CC(=O)N[C@H]1CCN[C@H](C(=O)NCc2nnsn2)[C@H]1O

{"conformer": "1", "shape": "C1-C2-N4-C5 166°; C2-N4-C5-C6 70°; N8-C9-C10-O11 170°; C9-C10-N12-C13 -167°; C10-N12-C13-C14 72°; N4 on C5 axial; C10 on C9 equatorial; O20 on C19 equatorial; hydrogen bond O20-H···O11 1.96 Å", "delta_e_kj_per_mol": 0.00}
{"conformer": "2", "shape": "C1-C2-N4-C5 174°; C2-N4-C5-C6 163°; N8-C9-C10-O11 40°; C9-C10-N12-C13 -177°; C10-N12-C13-C14 72°; N4 on C5 equatorial; C10 on C9 axial; O20 on C19 axial; hydrogen bond N12-H···O3 2.20 Å; hydrogen bond O20-H···N8 2.20 Å", "delta_e_kj_per_mol": 2.06}
{"conformer": "3", "shape": "C1-C2-N4-C5 169°; C2-N4-C5-C6 69°; N8-C9-C10-O11 172°; C9-C10-N12-C13 -175°; C10-N12-C13-C14 -178°; N4 on C5 axial; C10 on C9 equatorial; O20 on C19 equatorial; hydrogen bond O20-H···O11 1.94 Å", "delta_e_kj_per_mol": 2.54}
{"conformer": "4", "shape": "C1-C2-N4-C5 180°; C2-N4-C5-C6 79°; N8-C9-C10-O11 -160°; C9-C10-N12-C13 -168°; C10-N12-C13-C14 70°; hydrogen bond N12-H···N8 2.19 Å; hydrogen bond O20-H···O11 2.13 Å", "delta_e_kj_per_mol": 14.77}
{"conformer": "5", "shape": "C1-C2-N4-C5 -179°; C2-N4-C5-C6 78°; N8-C9-C10-O11 -164°; C9-C10-N12-C13 173°; C10-N12-C13-C14 -125°; hydrogen bond O20-H···O11 2.10 Å", "delta_e_kj_per_mol": 17.23}

### CC(=O)N[C@H]1CCN[C@@H](C(=O)NCc2nnsn2)[C@H]1O

{"conformer": "1", "shape": "C1-C2-N4-C5 -177°; C2-N4-C5-C6 83°; N8-C9-C10-O11 144°; C9-C10-N12-C13 -180°; C10-N12-C13-C14 -176°; N4 on C5 equatorial; C10 on C9 equatorial; O20 on C19 axial; hydrogen bond O20-H···O11 2.20 Å", "delta_e_kj_per_mol": 0.00}
{"conformer": "2", "shape": "C1-C2-N4-C5 -175°; C2-N4-C5-C6 83°; N8-C9-C10-O11 -60°; C9-C10-N12-C13 -172°; C10-N12-C13-C14 76°; N4 on C5 equatorial; C10 on C9 equatorial; O20 on C19 axial; hydrogen bond N12-H···O20 2.06 Å; hydrogen bond O20-H···N8 2.29 Å", "delta_e_kj_per_mol": 7.30}
{"conformer": "3", "shape": "C1-C2-N4-C5 172°; C2-N4-C5-C6 147°; N8-C9-C10-O11 -60°; C9-C10-N12-C13 -171°; C10-N12-C13-C14 73°; N4 on C5 equatorial; C10 on C9 equatorial; O20 on C19 axial; hydrogen bond N12-H···O20 2.07 Å; hydrogen bond O20-H···N8 2.25 Å", "delta_e_kj_per_mol": 9.72}
{"conformer": "4", "shape": "C1-C2-N4-C5 -177°; C2-N4-C5-C6 79°; N8-C9-C10-O11 -159°; C9-C10-N12-C13 -171°; C10-N12-C13-C14 76°; N4 on C5 equatorial; C10 on C9 equatorial; O20 on C19 axial", "delta_e_kj_per_mol": 13.36}
{"conformer": "5", "shape": "C1-C2-N4-C5 -177°; C2-N4-C5-C6 153°; N8-C9-C10-O11 -160°; C9-C10-N12-C13 -180°; C10-N12-C13-C14 97°; N4 on C5 equatorial; C10 on C9 equatorial; O20 on C19 axial", "delta_e_kj_per_mol": 26.46}

### F[SiH2]OCBr

{"conformer": "1", "shape": "F1-Si2-O3-C4 49°; Si2-O3-C4-Br5 64°", "delta_e_kj_per_mol": 0.00}
{"conformer": "2", "shape": "F1-Si2-O3-C4 140°; Si2-O3-C4-Br5 67°", "delta_e_kj_per_mol": 3.46}
{"conformer": "3", "shape": "F1-Si2-O3-C4 -179°; Si2-O3-C4-Br5 179°", "delta_e_kj_per_mol": 17.97}